Tautomers (calculated, gas phase, 298.15 K, ±0.4 kcal/mol)

tautomer A: tautomer B, ΔH (A to B) (kcal/mol), ΔG (A to B) (kcal/mol)
C#Cc1nccc(C(=N)O)n1: C#Cc1nccc(C(N)=O)n1, -11.8, -12.3
C#Cc1nccc(OC(=C)O)n1: C#Cc1nccc(OC(C)=O)n1, -19.8, -20.7
C=CC1=CC=NC(=C)N1: C=Cc1ccnc(C)n1, -24.2, -24.2
C=CC1=NC(=C)NC=C1: C=Cc1ccnc(C)n1, -23.7, -23.9